Computed positions (Å) and forces (eV/Å, ±0.009), distorted molecules. Atoms in the order of the SMILES, hydrogens last

CS/C=C\C(=O)OCc1ccncc1:

Energy above the relaxed shape: 11.255 eV

atom  x (Å)   y (Å)   z (Å)   Fx (eV/Å)  Fy (eV/Å)  Fz (eV/Å)
C1    -4.894  0.827   -0.973  -4.123     -2.443     -4.634
S2    -3.257  0.416   -1.292  1.243      -1.679     1.939
C3    -3.091  -0.663  0.240   1.112      2.186      1.360
C4    -1.863  -1.075  0.789   -1.829     3.921      -9.763
C5    -0.643  -0.893  -0.152  0.194      -6.414     13.413
O6    -0.763  -0.646  -1.203  -0.065     3.723      -12.160
O7    0.538   -1.619  0.428   -8.763     2.644      3.263
C8    1.590   -1.634  -0.307  3.708      1.573      -0.990
C9    2.383   -0.350  -0.019  4.832      -19.951    11.877
C10   2.251   0.640   -0.539  -4.552     22.769     -16.970
C11   2.923   1.936   -0.531  6.405      -21.617    19.241
N12   3.762   1.859   0.705   -0.901     4.571      -2.992
C13   3.851   0.840   1.589   -0.969     -0.863     -4.977
C14   3.341   -0.366  1.122   -2.032     2.975      -1.402
H15   -5.290  1.437   -0.265  -0.058     1.423      3.116
H16   -5.335  1.384   -1.850  1.092      -0.291     0.139
H17   -5.622  -0.099  -1.130  1.563      1.482      0.930
H18   -4.003  -0.431  0.937   1.714      -1.146     -1.390
H19   -1.809  -1.319  1.685   0.690      -2.516     7.806
H20   1.311   -1.968  -1.259  0.520      0.326      -2.214
H21   2.024   -2.393  0.207   2.920      -2.574     0.461
H22   1.611   0.762   -1.539  0.437      -1.092     1.972
H23   2.739   2.593   -0.989  -3.743     16.555     -11.112
H24   4.615   0.909   2.313   0.287      0.251      1.095
H25   3.453   -1.103  1.777   0.315      -3.813     1.992

O=C(O)/C=C\[C@@H]1C[C@@H]1c1ccc(Cl)cc1:

Energy above the relaxed shape: 2.145 eV

atom  x (Å)   y (Å)   z (Å)   Fx (eV/Å)  Fy (eV/Å)  Fz (eV/Å)
O1    2.529   -1.155  2.967   -4.487     0.334      0.250
C2    1.260   -1.174  3.272   7.366      -0.343     -0.123
O3    0.956   -1.876  4.342   -0.723     -0.825     1.566
C4    0.204   -0.452  2.670   -3.325     -0.625     1.136
C5    0.267   0.271   1.553   -1.604     -0.334     -0.090
C6    1.384   0.484   0.726   1.252      1.942      -1.550
C7    1.411   1.905   0.030   -0.367     -3.059     -0.582
C8    1.274   0.601   -0.788  -4.169     2.242      1.964
C9    -0.129  0.372   -1.389  5.125      -7.931     2.184
C10   -0.877  1.184   -1.978  -4.770     8.714      -2.995
C11   -2.180  0.894   -2.584  3.099      -0.172     0.599
C12   -2.445  -0.416  -2.710  -2.325     -0.965     0.166
Cl13  -3.985  -0.899  -3.411  0.315      0.058      -0.054
C14   -1.691  -1.428  -2.096  0.356      -0.120     -0.636
C15   -0.531  -1.060  -1.537  3.024      0.304      2.474
H16   1.774   -2.201  4.801   -0.841     0.559      -1.166
H17   -0.812  -0.639  3.200   1.857      0.637      -1.059
H18   -0.651  0.707   1.168   -0.090     -0.066     0.286
H19   2.323   0.158   1.081   0.738      -0.357     0.340
H20   2.358   2.338   -0.015  1.096      0.933      0.120
H21   0.526   2.502   0.112   -0.096     0.245      0.109
H22   2.082   0.265   -1.315  1.830      -0.812     -1.321
H23   -0.573  2.337   -1.950  -0.734     -2.443     -0.166
H24   -2.748  1.661   -3.026  -0.628     0.648      -0.328
H25   -1.903  -2.478  -2.128  -0.566     -0.127     -0.291
H26   0.166   -1.868  -1.071  -1.327     1.561      -0.834